Geometry, calculated (gas phase, Å, at the energy minimum)

40
C10H17BrN6O4S2
H 2.572 -1.821 -1.476
H -1.264 3.153 1.055
C 0.283 -0.028 0.085
C 0.382 -0.489 1.529
H -4.528 -0.842 -4.240
O 1.834 -1.983 3.107
H 0.711 0.085 -2.266
C -1.154 -0.851 -2.768
H 2.698 -0.862 -2.975
H 1.671 1.112 2.173
N -0.974 3.761 3.554
H 0.422 2.768 0.685
C -0.525 2.356 1.037
H 0.757 -2.976 0.123
Br -0.032 0.760 -4.862
H -0.563 4.652 3.790
H 2.776 -2.638 -3.046
C -3.528 -0.836 -3.832
H -1.316 1.352 2.745
O 0.120 -1.151 -0.744
N -3.347 -1.524 -2.716
N -2.129 -1.519 -2.173
S -1.131 1.108 -0.116
H 0.479 -3.588 1.674
C -1.408 -0.165 -3.967
C -0.351 1.774 2.431
C 0.709 0.679 2.460
N 1.124 -3.113 1.058
H -1.558 3.468 4.330
H 0.400 2.422 4.201
H -0.551 -0.975 1.821
O 2.777 -1.282 0.912
H 1.199 0.509 -0.185
N 0.090 2.835 3.328
C 0.214 -0.884 -2.128
O 0.918 -1.897 -2.748
N -2.598 -0.140 -4.504
H 0.816 0.292 3.473
S 1.679 -1.729 1.711
C 2.327 -1.792 -2.537
SMILES: CO[C@H](O[C@H]1SC[C@H](NN)C[C@@H]1S(N)(=O)=O)c1nncnc1Br

40
C10H17BrN6O4S2
O 0.506 -3.846 -0.817
H 3.064 -0.901 0.669
S -0.049 -0.224 -2.006
C -4.089 -0.525 -0.588
S 1.663 -3.042 -0.572
O -0.789 -0.209 0.590
H -3.538 3.454 4.142
C 1.077 -1.528 0.182
H 0.642 1.660 -0.693
H -4.694 0.240 -0.098
N 2.373 -2.589 -1.982
C -3.227 2.752 3.383
N -2.826 2.353 1.185
H 4.034 3.126 -1.359
C -0.245 -1.056 -0.414
N -3.216 3.201 2.140
H 2.857 -0.179 -1.681
H -3.805 -0.172 -1.582
N 3.278 1.515 -0.479
N 3.806 2.180 -1.628
Br -2.106 -1.059 3.367
O -2.936 -0.845 0.177
C 1.120 1.038 -1.450
O 2.731 -3.535 0.239
H 0.836 -1.911 1.179
C 2.396 0.427 -0.897
H 3.130 -3.228 -2.188
H -2.099 0.873 -0.570
H -0.905 -1.903 -0.591
H 1.349 1.657 -2.315
N -2.902 1.516 3.793
H 4.028 1.127 0.084
C -2.534 0.692 2.845
C -2.478 1.115 1.501
H 4.655 1.732 -1.954
H 1.794 0.225 1.135
H -4.665 -1.439 -0.673
C -2.077 0.250 0.331
H 1.706 -2.509 -2.739
C 2.134 -0.435 0.334
SMILES: CO[C@H](O[C@H]1SC[C@@H](NN)C[C@@H]1S(N)(=O)=O)c1nncnc1Br

30
C12H15ClOS
H -1.474 -2.397 -1.121
C 2.448 -0.236 1.401
C 3.213 0.708 2.083
H -0.978 -1.594 -2.608
O 2.059 -1.339 2.071
C -2.460 0.364 0.467
H 3.470 0.520 3.114
Cl 2.115 1.435 -2.225
C -2.798 -0.809 -1.732
H 1.539 -1.874 1.449
H -2.730 0.125 -2.298
H -4.369 -0.051 -0.458
C 3.621 1.858 1.429
H -1.137 -1.212 1.115
C 2.092 -0.037 0.056
S 1.157 -1.290 -0.758
H 3.594 2.981 -0.416
H -3.451 -1.475 -2.297
C -1.406 -1.424 -1.619
C 2.525 1.137 -0.571
H -0.405 0.389 1.154
C -1.070 -0.259 0.581
H -0.371 0.434 -1.333
H -2.375 1.344 -0.012
C -3.390 -0.521 -0.356
C 3.279 2.087 0.099
H -3.545 -1.467 0.172
H -2.873 0.531 1.462
H 4.216 2.589 1.956
C -0.494 -0.514 -0.804
SMILES: Oc1cccc(Cl)c1SC1CCCCC1